**Bond strengths, computed (gas phase, 298.15 K, some bonds left out, machine-learned potential, ±0.6 kcal/mol)**

NC(Cc1ccccc1)C(=O)OCCO:

bond: radicals formed; bond dissociation enthalpy (kcal/mol)
- C-H: NC(Cc1cc[c]cc1)C(=O)OCCO + [H]; 113.1
- C-H: NC(Cc1c[c]ccc1)C(=O)OCCO + [H]; 112.5
- C-H: NC(Cc1[c]cccc1)C(=O)OCCO + [H]; 112.0
- O-H: NC(Cc1ccccc1)C(=O)OCC[O] + [H]; 106.1
- C-C: [CH2]C(N)C(=O)OCCO + [c]1ccccc1; 105.1
- N-H: [NH]C(Cc1ccccc1)C(=O)OCCO + [H]; 101.5
- C-O: NC([C]=O)Cc1ccccc1 + [O]CCO; 100.0
- C-H: NC(Cc1ccccc1)C(=O)O[CH]CO + [H]; 98.7
- C-O: [CH2]COC(=O)C(N)Cc1ccccc1 + [OH]; 96.0
- C-H: NC(Cc1ccccc1)C(=O)OC[CH]O + [H]; 91.8
- C-H: NC([CH]c1ccccc1)C(=O)OCCO + [H]; 91.2
- C-C: [CH2]OC(=O)C(N)Cc1ccccc1 + [CH2]O; 88.7
- C-C: N[CH]Cc1ccccc1 + O=[C]OCCO; 87.5
- C-N: [NH2] + O=C([CH]Cc1ccccc1)OCCO; 81.6
- C-H: N[C](Cc1ccccc1)C(=O)OCCO + [H]; 79.0
- C-C: N[CH]C(=O)OCCO + [CH2]c1ccccc1; 60.2

NC(Cc1ccccc1)C(=O)OCF:

- C-F: [CH2]OC(=O)C(N)Cc1ccccc1 + [F]; 116.1
- C-H: NC(Cc1cc[c]cc1)C(=O)OCF + [H]; 112.9
- C-H: NC(Cc1[c]cccc1)C(=O)OCF + [H]; 112.8
- C-H: NC(Cc1c[c]ccc1)C(=O)OCF + [H]; 112.6
- C-C: [CH2]C(N)C(=O)OCF + [c]1ccccc1; 104.8
- N-H: [NH]C(Cc1ccccc1)C(=O)OCF + [H]; 102.8
- C-H: NC(Cc1ccccc1)C(=O)O[CH]F + [H]; 101.8
- C-O: NC([C]=O)Cc1ccccc1 + [O]CF; 94.4
- C-H: NC([CH]c1ccccc1)C(=O)OCF + [H]; 91.0
- C-C: N[CH]Cc1ccccc1 + O=[C]OCF; 87.3
- C-N: [NH2] + O=C([CH]Cc1ccccc1)OCF; 81.9
- C-H: N[C](Cc1ccccc1)C(=O)OCF + [H]; 78.6
- C-C: N[CH]C(=O)OCF + [CH2]c1ccccc1; 59.0